Calculated electron affinities of radicals (isolated molecules, 298.15 K, ±0.5 kcal/mol):

radical: anion, electron affinity (kcal/mol)
C#CC(C=C)OC(=O)[CH]S: C#CC(C=C)OC(=O)[CH-]S, 44.6
C#CC(C=C)OC([CH2])=O: C#CC(C=C)OC([CH2-])=O, 47.1
C#CC(C=C)OC(=O)C[CH]C(C)=O: C#CC(C=C)OC(=O)C[CH-]C(C)=O, 49.8
C#CC(C=C)OC(=O)CCC([CH2])=O: C#CC(C=C)OC(=O)CCC([CH2-])=O, 51.6
C#CC(C=C)OC(=O)[CH]CC(C)=O: C#CC(C=C)OC(=O)[CH-]CC(C)=O, 52.5
C#CC(C=C)OC(=O)C[S]: C#CC(C=C)OC(=O)C[S-], 60.0
[C]#CC(C=C)OC(C)=O: [C-]#CC(C=C)OC(C)=O, 78.3
[C]#CC(C=C)OC(=O)CS: [C-]#CC(C=C)OC(=O)CS, 82.3
[C]#CC(C=C)OC(=O)CCC(C)=O: [C-]#CC(C=C)OC(=O)CCC(C)=O, 83.2